**Calculated conformers of CO[C@@]1(C#N)C[C@H](S(C)(=O)=O)CCS1 (isolated molecules, atoms numbered as in the SMILES, hydrogens last, ±0.1 kcal/mol)**

| conformer | shape | ΔE (kcal/mol) |
| --- | --- | --- |
| 1 | C1-O2-C3-C4 56°; C6-C7-S8-C9 65°; O2 on C3 axial; C4 on C3 equatorial; S8 on C7 equatorial | 0.00 |
| 2 | C1-O2-C3-C4 54°; C6-C7-S8-C9 -65°; O2 on C3 axial; C4 on C3 equatorial; S8 on C7 equatorial | 0.40 |
| 3 | C1-O2-C3-C4 -61°; C6-C7-S8-C9 -62°; O2 on C3 axial; C4 on C3 equatorial; S8 on C7 equatorial | 2.88 |
| 4 | C1-O2-C3-C4 -61°; C6-C7-S8-C9 172°; O2 on C3 axial; C4 on C3 equatorial; S8 on C7 equatorial | 3.35 |
| 5 | C1-O2-C3-C4 -60°; C6-C7-S8-C9 66°; O2 on C3 axial; C4 on C3 equatorial; S8 on C7 equatorial | 3.84 |